Computed deprotonation enthalpies of CSCN=CS(C)(=O)=O (isolated molecules, 298.15 K, machine-learned potential, ±2 kJ/mol)

ion formed             atom  deprotonation enthalpy (kJ/mol)
[CH2-]S(=O)(=O)C=NCSC  C     1489.3